**Geometry and vibrations of CC(=O)N[C@@H]1[C@@H](Cl)NCC[C@H](Br)[C@@]1(NC(C)=O)S(C)(=O)=O, C11H19BrClN3O4S, calculated (gas phase, Å, at the energy minimum)**

40
CC(=O)N[C@@H]1[C@@H](Cl)NCC[C@H](Br)[C@@]1(NC(C)=O)S(C)(=O)=O
C 0.84 3.84 1.28
C 0.68 2.81 0.20
O 1.33 2.84 -0.84
N -0.22 1.83 0.46
C -0.41 0.73 -0.43
C -1.93 0.62 -0.66
Cl -2.38 2.15 -1.62
N -2.36 -0.54 -1.31
C -1.64 -0.89 -2.53
C -0.52 -1.85 -2.22
C 0.67 -1.31 -1.42
Br 1.86 -2.87 -1.28
C 0.34 -0.61 -0.07
N -0.35 -1.54 0.79
C -1.06 -1.20 1.91
C -1.39 -2.36 2.81
O -1.42 -0.06 2.16
S 1.96 -0.28 0.90
C 3.13 0.30 -0.29
O 2.36 -1.57 1.38
O 1.76 0.75 1.87
H 0.90 4.82 0.82
H 1.78 3.64 1.80
H 0.03 3.81 2.01
H -0.56 1.70 1.40
H 0.05 1.06 -1.37
H -2.45 0.75 0.27
H -3.36 -0.52 -1.44
H -1.29 0.01 -3.05
H -2.34 -1.39 -3.20
H -0.94 -2.70 -1.68
H -0.10 -2.24 -3.15
H 1.24 -0.60 -2.02
H 0.05 -2.46 0.79
H -0.63 -2.40 3.60
H -2.35 -2.19 3.27
H -1.39 -3.31 2.29
H 2.73 1.18 -0.77
H 3.37 -0.50 -0.98
H 4.01 0.56 0.31

Harmonic vibrations (cm^-1): 34, 43, 49, 54, 66, 71, 94, 100, 112, 117, 141, 149, 160, 178, 192, 214, 226, 244, 247, 254, 278, 286, 301, 310, 334, 357, 362, 412, 442, 472, 495, 511, 531, 556, 570, 584, 605, 621, 624, 640, 676, 683, 714, 737, 767, 827, 850, 866, 941, 947, 980, 988, 994, 1014, 1016, 1026, 1060, 1062, 1068, 1075, 1098, 1143, 1171, 1183, 1193, 1211, 1218, 1257, 1276, 1291, 1297, 1310, 1336, 1352, 1363, 1365, 1386, 1396, 1404, 1407, 1417, 1439, 1465, 1474, 1474, 1476, 1480, 1493, 1496, 1502, 1515, 1542, 1559, 1724, 1753, 3012, 3042, 3057, 3057, 3060, 3078, 3101, 3102, 3117, 3135, 3142, 3147, 3160, 3167, 3175, 3178, 3572, 3586, 3607
Zero-point energy: 833 kJ/mol
Entropy at 298.15 K (vibrations below 60 cm^-1 counted as 60): 672.3 J/(mol K)
Rotational constants (GHz): 0.283, 0.200, 0.176